Dissociation curves of C#C and c1cnc[nH]1, H···N (computed, gas phase, molecules kept rigid in the shapes that they have in contact, zero with the same shapes far apart, ±0.4 kJ/mol):

distance (Å): interaction energy (kJ/mol)
- 1.81: -8
- 2.01: -17
- 2.21: -19
- 2.41: -18
- 2.61: -16
- 2.91: -12
- 3.21: -9
- 3.71: -6
- 4.21: -4
- 5.21: -2
- 6.21: -1
- 8.21: 0